A relaxed molecule, computed positions (Å). Atoms in the order of the SMILES, hydrogens last

C#CC[C@H]1NC(=O)[C@H]1OC(C)=O:

| atom | x (Å) | y (Å) | z (Å) |
| --- | --- | --- | --- |
| C1 | -2.303 | -3.144 | 0.892 |
| C2 | -1.778 | -2.088 | 0.643 |
| C3 | -1.080 | -0.840 | 0.349 |
| C4 | 0.399 | -0.964 | 0.678 |
| N5 | 1.120 | -1.936 | -0.146 |
| C6 | 1.895 | -1.027 | -0.812 |
| O7 | 2.697 | -1.112 | -1.700 |
| C8 | 1.329 | 0.112 | 0.058 |
| O9 | 0.728 | 1.137 | -0.707 |
| C10 | 0.231 | 2.163 | 0.024 |
| C11 | -0.304 | 3.242 | -0.862 |
| O12 | 0.234 | 2.165 | 1.227 |
| H13 | -2.786 | -4.065 | 1.110 |
| H14 | -1.509 | -0.025 | 0.935 |
| H15 | -1.199 | -0.594 | -0.707 |
| H16 | 0.543 | -1.109 | 1.747 |
| H17 | 1.033 | -2.934 | -0.232 |
| H18 | 2.041 | 0.528 | 0.767 |
| H19 | 0.496 | 3.624 | -1.492 |
| H20 | -0.716 | 4.038 | -0.252 |
| H21 | -1.071 | 2.832 | -1.516 |